**Geometry (calculated, gas phase, Å, at the energy minimum)**

CC[C@H]1C[C@@H](CN)[C@H]([C@H](N)CCc2cnc3nnsc3n2)[C@@H](C)S1, C16H26N6S2:

50
C16H26N6S2
C -2.2489 -4.2915 1.9564
H -2.8582 0.5042 -0.1197
H -0.7819 -1.9526 2.1692
C 4.6918 1.8996 -2.9148
C 4.4283 1.4537 -4.2161
H 0.5118 1.8166 1.0149
H -1.7472 2.7062 0.9151
H 1.0486 -0.9781 2.9639
C -0.8036 0.2464 0.4819
H -3.6668 -1.1110 1.7395
C -0.1902 0.6517 2.9678
H -1.3970 -4.0992 2.6074
C 0.7363 1.7021 -1.0506
H 1.4007 -0.3487 -1.2360
S 6.1573 2.7728 -2.9434
N 1.1086 0.0109 2.7593
C -0.1669 1.6176 0.1816
H 2.3613 0.6221 -0.1205
H -0.8959 -0.4507 -2.2517
C -2.0050 -0.1113 -0.4143
N 3.3474 0.7277 -4.5199
H 1.6734 -0.1147 -3.6851
H -0.0498 1.7276 2.8649
C -1.2331 0.1473 1.9677
H -1.8770 -4.3886 0.9376
N 3.8899 1.6482 -1.8729
H 0.1615 1.6671 -1.9730
C -1.6274 -1.2833 2.3481
N 6.3258 2.5039 -4.6425
H -0.0333 -0.5120 0.3271
C 1.8363 0.6382 -1.0752
H -1.7478 1.1091 -2.1702
H -2.6454 -0.3815 -2.4492
H -0.7830 3.5520 -0.0761
C -2.8361 -1.8087 1.5939
H 1.7926 0.3918 3.3990
H -4.1790 -3.4692 1.4843
H -3.6188 -3.0920 3.1010
C -3.2958 -3.1891 2.0611
C 2.5609 0.4751 -3.4913
H -2.1246 0.7736 2.1086
H -1.8510 -1.3120 3.4209
C 2.8159 0.9264 -2.1684
S -2.4985 -1.8468 -0.1837
H -0.5953 0.4899 3.9742
N -1.2088 2.6431 0.0597
H 1.2195 2.6841 -1.0232
H -2.6784 -5.2474 2.2516
C -1.8020 0.0549 -1.9148
N 5.3789 1.8243 -5.1442

Rotational constants (GHz): 0.444, 0.079, 0.075

COCCC(=O)C[SiH3], C5H12O2Si:

20
C5H12O2Si
H -0.0901 -1.0269 3.2414
C -0.5780 1.0593 -1.0171
H 0.5742 0.5942 2.9294
H -1.4890 -0.8974 -0.7886
O 0.0660 -0.4959 1.2452
H -1.9563 -0.6085 1.6568
C 0.2519 0.5382 -2.1474
C -1.2407 0.0307 1.1291
H 1.5468 -0.8508 2.5716
Si 1.6940 -0.5432 -1.5777
H -1.2821 1.0367 1.5577
H -2.5595 0.4841 -0.4984
H 1.2112 -1.8345 -1.0609
H -0.3564 -0.0791 -2.8130
H 0.6601 1.3797 -2.7063
H 2.5007 0.1533 -0.5624
C 0.5423 -0.4381 2.5703
H 2.5279 -0.7959 -2.7706
O -0.4727 2.1963 -0.6098
C -1.5503 0.0978 -0.3493

Rotational constants (GHz): 1.969, 1.273, 0.930

CC[C@H](C)CN, C5H13N:

19
C5H13N
H 0.3208 1.5172 -1.5273
C 0.6439 0.4822 -1.3616
H -1.0434 1.2387 2.9120
H 1.1298 -0.0191 -3.2869
C -0.1480 -0.0965 -0.1942
H -0.7051 -0.4558 2.5896
C -1.0365 0.4760 2.1346
H -2.0641 0.3346 1.7970
C 0.3913 -1.4644 0.2035
C -0.1413 0.8868 0.9737
N 0.5195 -0.3546 -2.5544
H -0.4234 -0.2979 -2.9171
H 0.8881 1.0041 1.3265
H -1.1867 -0.2156 -0.5285
H 1.3891 -1.3612 0.6370
H 1.7012 0.5172 -1.0867
H -0.4563 1.8687 0.6111
H 0.4676 -2.1101 -0.6682
H -0.2463 -1.9505 0.9400

Rotational constants (GHz): 6.797, 1.895, 1.637

CN(C)/C=N/C(=O)Cc1ccncc1, C10H13N3O:

27
C10H13N3O
H -0.6427 0.2995 -4.1110
C -0.2568 1.9814 2.3923
C -0.6910 -0.7590 -3.8720
C -1.4563 1.8874 3.0856
H 0.4725 -2.3871 -1.1598
H -2.0329 2.7790 3.2968
H 0.3562 0.9909 -2.3236
H -1.6966 -1.2951 3.6372
H 2.3212 -0.0363 1.4992
C -1.2708 -0.3686 3.2731
C 0.4289 0.0051 -1.8663
C -0.0632 -0.3793 2.5856
C -0.0400 -2.3639 -2.1146
H 0.4796 -2.9982 -2.8328
C 0.4696 0.8223 2.1319
H 0.4518 -1.3123 2.4032
H -1.0597 -2.7316 -1.9946
H 0.1044 2.9436 2.0549
N -1.9730 0.7377 3.5292
N 0.9549 -0.1574 -0.6903
H -1.7362 -1.0696 -3.8454
O 1.5856 2.0866 -0.7062
C 1.7535 0.8802 1.3489
H 2.3477 1.7386 1.6530
H -0.1819 -1.3228 -4.6542
N -0.0620 -0.9972 -2.5927
C 1.4373 1.0261 -0.1273

Rotational constants (GHz): 1.124, 0.371, 0.325

N#CCCCC(N)=O, C5H8N2O:

16
C5H8N2O
H 1.5888 1.0247 0.0286
C -0.5812 -0.7641 -0.1114
H -2.6266 0.6492 -0.8078
H -1.1802 -0.3816 0.7176
C 0.7790 0.8859 1.9440
N 0.1413 1.3232 2.8039
C 1.5270 0.2941 0.8340
H 2.5408 0.0871 1.1722
H -1.0277 -1.7132 -0.4135
H -2.0121 1.3835 -2.2462
H 1.4392 -1.3526 -0.5174
C -0.6795 0.1755 -1.2988
O 0.2601 0.3936 -2.0409
C 0.8572 -0.9857 0.3253
N -1.9054 0.7229 -1.4984
H 0.8793 -1.7426 1.1088

Rotational constants (GHz): 3.308, 1.305, 1.138

C=CCS(=O)(=O)C/C(Cl)=C\c1nc(NC(=O)CC)nn1C(N)=O, C12H16ClN5O4S:

39
C12H16ClN5O4S
C -0.7468 -5.5465 -2.9804
C -2.8095 5.1100 2.1036
N 2.4229 -0.8046 0.6225
H -1.7238 2.3145 2.1052
C 1.3561 0.0064 0.8735
N 2.0317 -1.8752 -0.1374
H -0.7132 4.6764 0.5504
C 1.4391 1.2373 1.6380
H -1.9050 -4.1744 -1.7705
C -2.8421 4.5389 0.9004
H -1.0511 -2.0233 -1.0993
N 0.2807 -0.5133 0.3069
H 2.4151 1.4953 2.0161
H -0.5471 -6.2523 -2.1774
O -0.1655 2.4270 -1.0185
C 0.7481 -1.6410 -0.2899
N 4.5254 -1.7164 0.5609
C 3.7905 -0.6926 1.0179
H -3.7172 5.2850 2.6620
H -1.8757 5.4199 2.5539
H -1.2318 0.8018 1.2833
Cl 0.6831 3.4942 2.7836
C -1.6172 4.2826 0.0880
H 5.5024 -1.7202 0.7794
H -1.2506 -3.4572 -3.2257
S -1.3396 2.5442 -0.2077
C -1.0289 -4.1641 -2.4227
H -1.5993 -5.9039 -3.5543
C -1.0091 1.8569 1.4236
H 4.0946 -2.4348 0.0043
C 0.1486 -3.6164 -1.6426
H -1.7007 4.6801 -0.9254
H 0.1274 -5.5283 -3.6258
N -0.1316 -2.4203 -1.0069
O -2.5822 1.9677 -0.6354
O 4.1804 0.2350 1.6874
H -3.7809 4.2230 0.4647
C 0.3949 2.0438 1.8747
O 1.2278 -4.1553 -1.5803

Rotational constants (GHz): 0.308, 0.129, 0.095